Bond lengths and angles (calculated, gas phase, atoms numbered as in the SMILES, hydrogens last)

C1C[C@@H]2SCC[C@@H]2SCO1:

bond	length (Å)
C1-C2	1.519
C2-C3	1.521
C3-S4	1.834
S4-C5	1.817
C5-C6	1.522
C6-C7	1.526
C7-S8	1.815
S8-C9	1.855
C9-O10	1.392
O10-C1	1.425
C7-C3	1.539

angle	value (degrees)
C2-C1-O10	114.0
C1-C2-C3	113.5
C2-C3-S4	110.0
C2-C3-C7	115.2
S4-C3-C7	106.6
C3-S4-C5	94.7
S4-C5-C6	105.1
C5-C6-C7	107.1
C6-C7-S8	108.4
C6-C7-C3	106.7
S8-C7-C3	113.7
C7-S8-C9	99.3
S8-C9-O10	113.6
C9-O10-C1	114.2

C1C[C@@H]2SCC[C@H]2SCO1:

bond	length (Å)
C1-C2	1.527
C2-C3	1.526
C3-S4	1.832
S4-C5	1.824
C5-C6	1.525
C6-C7	1.522
C7-S8	1.806
S8-C9	1.809
C9-O10	1.400
O10-C1	1.420
C7-C3	1.528

angle	value (degrees)
C2-C1-O10	115.9
C1-C2-C3	114.3
C2-C3-S4	110.1
C2-C3-C7	113.9
S4-C3-C7	103.9
C3-S4-C5	94.9
S4-C5-C6	106.0
C5-C6-C7	106.1
C6-C7-S8	109.6
C6-C7-C3	106.5
S8-C7-C3	114.5
C7-S8-C9	100.5
S8-C9-O10	113.2
C9-O10-C1	116.0

C1C[C@@H]2SCC[C@H]3CCO[C@@]32C1:

bond	length (Å)
C1-C2	1.561
C2-C3	1.517
C3-S4	1.797
S4-C5	1.845
C5-C6	1.561
C6-C7	1.513
C7-C8	1.517
C8-C9	1.555
C9-O10	1.446
O10-C11	1.432
C11-C12	1.533
C12-C1	1.560
C11-C3	1.520
C11-C7	1.511

angle	value (degrees)
C2-C1-C12	107.0
C1-C2-C3	100.1
C2-C3-S4	126.6
C2-C3-C11	102.7
S4-C3-C11	113.1
C3-S4-C5	93.4
S4-C5-C6	116.1
C5-C6-C7	108.6
C6-C7-C8	129.1
C6-C7-C11	112.7
C8-C7-C11	100.4
C7-C8-C9	98.6
C8-C9-O10	107.8
C9-O10-C11	104.7

C1C[C@@H]2SCC[C@H]3CCO[C@]32C1:

bond	length (Å)
C1-C2	1.536
C2-C3	1.546
C3-S4	1.808
S4-C5	1.820
C5-C6	1.528
C6-C7	1.524
C7-C8	1.527
C8-C9	1.525
C9-O10	1.429
O10-C11	1.439
C11-C12	1.527
C12-C1	1.525
C11-C3	1.540
C11-C7	1.529

angle	value (degrees)
C2-C1-C12	103.3
C1-C2-C3	105.4
C2-C3-S4	108.6
C2-C3-C11	106.1
S4-C3-C11	111.0
C3-S4-C5	100.2
S4-C5-C6	113.0
C5-C6-C7	112.7
C6-C7-C8	112.7
C6-C7-C11	109.9
C8-C7-C11	101.4
C7-C8-C9	102.6
C8-C9-O10	106.4
C9-O10-C11	110.4

C1C[C@@H]2SCCSC[C@@H]2N1:

bond	length (Å)
C1-C2	1.541
C2-C3	1.547
C3-S4	1.813
S4-C5	1.807
C5-C6	1.518
C6-S7	1.805
S7-C8	1.808
C8-C9	1.513
C9-N10	1.461
N10-C1	1.464
C9-C3	1.549

angle	value (degrees)
C2-C1-N10	106.5
C1-C2-C3	104.7
C2-C3-S4	108.1
C2-C3-C9	103.2
S4-C3-C9	115.3
C3-S4-C5	101.9
S4-C5-C6	116.3
C5-C6-S7	115.8
C6-S7-C8	100.7
S7-C8-C9	114.1
C8-C9-N10	110.9
C8-C9-C3	117.8
N10-C9-C3	106.3
C9-N10-C1	103.2

C1C[C@@H]2SCCSC[C@H]2N1:

bond	length (Å)
C1-C2	1.546
C2-C3	1.527
C3-S4	1.800
S4-C5	1.808
C5-C6	1.522
C6-S7	1.811
S7-C8	1.807
C8-C9	1.526
C9-N10	1.458
N10-C1	1.476
C9-C3	1.520

angle	value (degrees)
C2-C1-N10	104.8
C1-C2-C3	103.3
C2-C3-S4	114.6
C2-C3-C9	101.8
S4-C3-C9	115.3
C3-S4-C5	99.4
S4-C5-C6	116.4
C5-C6-S7	116.5
C6-S7-C8	100.4
S7-C8-C9	117.4
C8-C9-N10	113.5
C8-C9-C3	116.7
N10-C9-C3	99.8
C9-N10-C1	106.0